## Enthalpies of homolysis (calculated, isolated molecules, 298.15 K, machine-learned potential, ±2 kJ/mol)

### Cc1ccnc(CN)c1

{"bond": "C-H", "radicals_formed": "Cc1[c]cnc(CN)c1 + hydrogen atom, [H]", "enthalpy_of_homolysis_kj_per_mol": 475.4}
{"bond": "C-H", "radicals_formed": "Cc1[c]c(CN)ncc1 + hydrogen atom, [H]", "enthalpy_of_homolysis_kj_per_mol": 471.6}
{"bond": "C-H", "radicals_formed": "Cc1c[c]nc(CN)c1 + hydrogen atom, [H]", "enthalpy_of_homolysis_kj_per_mol": 447.6}
{"bond": "C-C", "radicals_formed": "methyl radical, [CH3] + NCc1c[c]ccn1", "enthalpy_of_homolysis_kj_per_mol": 431.9}
{"bond": "N-H", "radicals_formed": "Cc1ccnc(C[NH])c1 + hydrogen atom, [H]", "enthalpy_of_homolysis_kj_per_mol": 417.9}
{"bond": "C-C", "radicals_formed": "Cc1c[c]ncc1 + [CH2]N", "enthalpy_of_homolysis_kj_per_mol": 386.2}
{"bond": "C-H", "radicals_formed": "[CH2]c1ccnc(CN)c1 + hydrogen atom, [H]", "enthalpy_of_homolysis_kj_per_mol": 379.6}
{"bond": "C-H", "radicals_formed": "Cc1ccnc([CH]N)c1 + hydrogen atom, [H]", "enthalpy_of_homolysis_kj_per_mol": 321.5}
{"bond": "C-N", "radicals_formed": "[CH2]c1cc(C)ccn1 + amino radical, [NH2]", "enthalpy_of_homolysis_kj_per_mol": 314.3}

### Cc1ccnc(CO)c1

{"bond": "C-H", "radicals_formed": "Cc1[c]cnc(CO)c1 + hydrogen atom, [H]", "enthalpy_of_homolysis_kj_per_mol": 476.7}
{"bond": "C-H", "radicals_formed": "Cc1[c]c(CO)ncc1 + hydrogen atom, [H]", "enthalpy_of_homolysis_kj_per_mol": 473.6}
{"bond": "C-H", "radicals_formed": "Cc1c[c]nc(CO)c1 + hydrogen atom, [H]", "enthalpy_of_homolysis_kj_per_mol": 453.6}
{"bond": "O-H", "radicals_formed": "Cc1ccnc(C[O])c1 + hydrogen atom, [H]", "enthalpy_of_homolysis_kj_per_mol": 445.3}
{"bond": "C-C", "radicals_formed": "methyl radical, [CH3] + OCc1c[c]ccn1", "enthalpy_of_homolysis_kj_per_mol": 434.3}
{"bond": "C-C", "radicals_formed": "Cc1c[c]ncc1 + [CH2]O", "enthalpy_of_homolysis_kj_per_mol": 409.7}
{"bond": "C-H", "radicals_formed": "[CH2]c1ccnc(CO)c1 + hydrogen atom, [H]", "enthalpy_of_homolysis_kj_per_mol": 380.9}
{"bond": "C-O", "radicals_formed": "[CH2]c1cc(C)ccn1 + hydroxyl radical, [OH]", "enthalpy_of_homolysis_kj_per_mol": 355.6}
{"bond": "C-H", "radicals_formed": "Cc1ccnc([CH]O)c1 + hydrogen atom, [H]", "enthalpy_of_homolysis_kj_per_mol": 333.4}

### Cc1ccnc(F)c1

{"bond": "C-F", "radicals_formed": "Cc1c[c]ncc1 + fluorine atom, [F]", "enthalpy_of_homolysis_kj_per_mol": 529.4}
{"bond": "C-H", "radicals_formed": "Cc1[c]c(F)ncc1 + hydrogen atom, [H]", "enthalpy_of_homolysis_kj_per_mol": 481.1}
{"bond": "C-H", "radicals_formed": "Cc1[c]cnc(F)c1 + hydrogen atom, [H]", "enthalpy_of_homolysis_kj_per_mol": 479.6}
{"bond": "C-H", "radicals_formed": "Cc1c[c]nc(F)c1 + hydrogen atom, [H]", "enthalpy_of_homolysis_kj_per_mol": 454.9}
{"bond": "C-C", "radicals_formed": "methyl radical, [CH3] + Fc1c[c]ccn1", "enthalpy_of_homolysis_kj_per_mol": 437.0}
{"bond": "C-H", "radicals_formed": "[CH2]c1ccnc(F)c1 + hydrogen atom, [H]", "enthalpy_of_homolysis_kj_per_mol": 381.5}

### Cc1ccnc(N(C)C)c1

{"bond": "C-H", "radicals_formed": "Cc1[c]cnc(N(C)C)c1 + hydrogen atom, [H]", "enthalpy_of_homolysis_kj_per_mol": 479.0}
{"bond": "C-H", "radicals_formed": "Cc1[c]c(N(C)C)ncc1 + hydrogen atom, [H]", "enthalpy_of_homolysis_kj_per_mol": 465.2}
{"bond": "C-H", "radicals_formed": "Cc1c[c]nc(N(C)C)c1 + hydrogen atom, [H]", "enthalpy_of_homolysis_kj_per_mol": 446.3}
{"bond": "C-C", "radicals_formed": "methyl radical, [CH3] + CN(C)c1c[c]ccn1", "enthalpy_of_homolysis_kj_per_mol": 431.2}
{"bond": "C-N", "radicals_formed": "Cc1c[c]ncc1 + C[N]C", "enthalpy_of_homolysis_kj_per_mol": 401.2}
{"bond": "C-H", "radicals_formed": "[CH2]c1ccnc(N(C)C)c1 + hydrogen atom, [H]", "enthalpy_of_homolysis_kj_per_mol": 381.6}
{"bond": "C-H", "radicals_formed": "[CH2]N(C)c1cc(C)ccn1 + hydrogen atom, [H]", "enthalpy_of_homolysis_kj_per_mol": 378.0}
{"bond": "C-N", "radicals_formed": "C[N]c1cc(C)ccn1 + methyl radical, [CH3]", "enthalpy_of_homolysis_kj_per_mol": 309.0}

### Cc1ccnc(N)c1

{"bond": "C-H", "radicals_formed": "Cc1[c]cnc(N)c1 + hydrogen atom, [H]", "enthalpy_of_homolysis_kj_per_mol": 478.4}
{"bond": "C-H", "radicals_formed": "Cc1[c]c(N)ncc1 + hydrogen atom, [H]", "enthalpy_of_homolysis_kj_per_mol": 472.5}
{"bond": "C-H", "radicals_formed": "Cc1c[c]nc(N)c1 + hydrogen atom, [H]", "enthalpy_of_homolysis_kj_per_mol": 449.7}
{"bond": "C-N", "radicals_formed": "Cc1c[c]ncc1 + amino radical, [NH2]", "enthalpy_of_homolysis_kj_per_mol": 439.0}
{"bond": "C-C", "radicals_formed": "methyl radical, [CH3] + Nc1c[c]ccn1", "enthalpy_of_homolysis_kj_per_mol": 432.4}
{"bond": "N-H", "radicals_formed": "Cc1ccnc([NH])c1 + hydrogen atom, [H]", "enthalpy_of_homolysis_kj_per_mol": 396.9}
{"bond": "C-H", "radicals_formed": "[CH2]c1ccnc(N)c1 + hydrogen atom, [H]", "enthalpy_of_homolysis_kj_per_mol": 381.3}

### Cc1ccnc(S(C)(=O)=O)c1

{"bond": "C-H", "radicals_formed": "Cc1[c]c(S(C)(=O)=O)ncc1 + hydrogen atom, [H]", "enthalpy_of_homolysis_kj_per_mol": 483.7}
{"bond": "C-H", "radicals_formed": "Cc1[c]cnc(S(C)(=O)=O)c1 + hydrogen atom, [H]", "enthalpy_of_homolysis_kj_per_mol": 476.0}
{"bond": "C-H", "radicals_formed": "Cc1c[c]nc(S(C)(=O)=O)c1 + hydrogen atom, [H]", "enthalpy_of_homolysis_kj_per_mol": 453.8}
{"bond": "C-H", "radicals_formed": "[CH2]S(=O)(=O)c1cc(C)ccn1 + hydrogen atom, [H]", "enthalpy_of_homolysis_kj_per_mol": 438.2}
{"bond": "C-C", "radicals_formed": "methyl radical, [CH3] + CS(=O)(=O)c1c[c]ccn1", "enthalpy_of_homolysis_kj_per_mol": 436.8}
{"bond": "C-H", "radicals_formed": "[CH2]c1ccnc(S(C)(=O)=O)c1 + hydrogen atom, [H]", "enthalpy_of_homolysis_kj_per_mol": 380.6}
{"bond": "C-S", "radicals_formed": "Cc1c[c]ncc1 + C[S](=O)=O", "enthalpy_of_homolysis_kj_per_mol": 322.0}
{"bond": "C-S", "radicals_formed": "Cc1ccnc([S](=O)=O)c1 + methyl radical, [CH3]", "enthalpy_of_homolysis_kj_per_mol": 305.5}

### Cc1ccnc(S)c1

{"bond": "C-H", "radicals_formed": "Cc1[c]cnc(S)c1 + hydrogen atom, [H]", "enthalpy_of_homolysis_kj_per_mol": 476.8}
{"bond": "C-H", "radicals_formed": "Cc1[c]c(S)ncc1 + hydrogen atom, [H]", "enthalpy_of_homolysis_kj_per_mol": 474.8}
{"bond": "C-H", "radicals_formed": "Cc1c[c]nc(S)c1 + hydrogen atom, [H]", "enthalpy_of_homolysis_kj_per_mol": 451.3}
{"bond": "C-C", "radicals_formed": "methyl radical, [CH3] + Sc1c[c]ccn1", "enthalpy_of_homolysis_kj_per_mol": 434.0}
{"bond": "C-H", "radicals_formed": "[CH2]c1ccnc(S)c1 + hydrogen atom, [H]", "enthalpy_of_homolysis_kj_per_mol": 381.0}
{"bond": "S-H", "radicals_formed": "Cc1ccnc([S])c1 + hydrogen atom, [H]", "enthalpy_of_homolysis_kj_per_mol": 360.6}
{"bond": "C-S", "radicals_formed": "Cc1c[c]ncc1 + sulfanyl radical, [SH]", "enthalpy_of_homolysis_kj_per_mol": 356.0}

### Clc1cc(Br)ccn1

{"bond": "C-H", "radicals_formed": "Clc1[c]c(Br)ccn1 + hydrogen atom, [H]", "enthalpy_of_homolysis_kj_per_mol": 484.4}
{"bond": "C-H", "radicals_formed": "Clc1cc(Br)[c]cn1 + hydrogen atom, [H]", "enthalpy_of_homolysis_kj_per_mol": 483.7}
{"bond": "C-H", "radicals_formed": "Clc1cc(Br)c[c]n1 + hydrogen atom, [H]", "enthalpy_of_homolysis_kj_per_mol": 453.7}
{"bond": "C-Cl", "radicals_formed": "chlorine atom, [Cl] + Brc1c[c]ncc1", "enthalpy_of_homolysis_kj_per_mol": 386.5}
{"bond": "C-Br", "radicals_formed": "Clc1c[c]ccn1 + bromine atom, [Br]", "enthalpy_of_homolysis_kj_per_mol": 338.8}